**Enthalpies of homolysis (calculated, gas phase, 298.15 K, ±2 kJ/mol)**

**ON=CCCCl**

bond	radicals formed	enthalpy of homolysis (kJ/mol)
N-O	[OH] + [N]=CCCCl	259
C-C	[CH]=NO + [CH2]CCl	403
C-C	[CH2]C=NO + [CH2]Cl	309
C-Cl	[CH2]CC=NO + [Cl]	355
O-H	[O]N=CCCCl + [H]	354
C-H	ON=[C]CCCl + [H]	436
C-H	ON=C[CH]CCl + [H]	363
C-H	ON=CC[CH]Cl + [H]	410

**CS(=O)(=O)c1cccc2cc(O)[nH]c12**

bond	radicals formed	enthalpy of homolysis (kJ/mol)
C-S	[CH3] + O=[S](=O)c1cccc2cc(O)[nH]c12	302
C-S	C[S](=O)=O + Oc1cc2ccc[c]c2[nH]1	369
C-O	CS(=O)(=O)c1cccc2c[c][nH]c12 + [OH]	492
C-H	[CH2]S(=O)(=O)c1cccc2cc(O)[nH]c12 + [H]	435
C-H	CS(=O)(=O)c1[c]ccc2cc(O)[nH]c12 + [H]	481
C-H	CS(=O)(=O)c1c[c]cc2cc(O)[nH]c12 + [H]	475
C-H	CS(=O)(=O)c1cc[c]c2cc(O)[nH]c12 + [H]	474
C-H	CS(=O)(=O)c1cccc2[c]c(O)[nH]c12 + [H]	506
O-H	CS(=O)(=O)c1cccc2cc([O])[nH]c12 + [H]	302
N-H	CS(=O)(=O)c1cccc2c1[N]C(O)=C2 + [H]	371

**CC(C)(C)c1ccc2cccc(O)c2c1**

bond	radicals formed	enthalpy of homolysis (kJ/mol)
C-C	[CH3] + C[C](C)c1ccc2cccc(O)c2c1	315
C-C	C[C](C)C + Oc1cccc2cc[c]cc12	414
C-O	CC(C)(C)c1ccc2ccc[c]c2c1 + [OH]	468
C-H	[CH2]C(C)(C)c1ccc2cccc(O)c2c1 + [H]	430
C-H	CC(C)(C)c1[c]cc2cccc(O)c2c1 + [H]	466
C-H	CC(C)(C)c1c[c]c2cccc(O)c2c1 + [H]	472
C-H	CC(C)(C)c1ccc2[c]ccc(O)c2c1 + [H]	477
C-H	CC(C)(C)c1ccc2c[c]cc(O)c2c1 + [H]	472
C-H	CC(C)(C)c1ccc2cc[c]c(O)c2c1 + [H]	475
O-H	CC(C)(C)c1ccc2cccc([O])c2c1 + [H]	340
C-H	CC(C)(C)c1[c]c2c(O)cccc2cc1 + [H]	462

**CC(C)C(O)C(=O)OCN**

bond	radicals formed	enthalpy of homolysis (kJ/mol)
C-C	[CH3] + C[CH]C(O)C(=O)OCN	376
C-C	C[CH]C + NCOC(=O)[CH]O	314
C-O	CC(C)[CH]C(=O)OCN + [OH]	381
C-C	CC(C)[CH]O + NCO[C]=O	377
C-O	CC(C)C(O)[C]=O + NC[O]	423
C-O	CC(C)C(O)C([O])=O + [CH2]N	376
C-N	[CH2]OC(=O)C(O)C(C)C + [NH2]	382
C-H	[CH2]C(C)C(O)C(=O)OCN + [H]	427
C-H	C[C](C)C(O)C(=O)OCN + [H]	409
C-H	CC(C)[C](O)C(=O)OCN + [H]	356
O-H	CC(C)C([O])C(=O)OCN + [H]	456
C-H	CC(C)C(O)C(=O)O[CH]N + [H]	412
N-H	CC(C)C(O)C(=O)OC[NH] + [H]	434

**CC(=O)CN(C)C(=O)CC1CC1**

bond	radicals formed	enthalpy of homolysis (kJ/mol)
C-C	[CH3] + CN(C[C]=O)C(=O)CC1CC1	357
C-C	C[C]=O + [CH2]N(C)C(=O)CC1CC1	323
C-N	[CH2]C(C)=O + C[N]C(=O)CC1CC1	352
C-N	CC(=O)C[N]C(=O)CC1CC1 + [CH3]	376
C-N	C[N]CC(C)=O + O=[C]CC1CC1	382
C-C	CC(=O)CN(C)[C]=O + [CH2]C1CC1	350
C-C	[CH2]C(=O)N(C)CC(C)=O + [CH]1CC1	398
C-H	[CH2]C(=O)CN(C)C(=O)CC1CC1 + [H]	405
C-H	CC(=O)[CH]N(C)C(=O)CC1CC1 + [H]	354
C-H	[CH2]N(CC(C)=O)C(=O)CC1CC1 + [H]	389
C-H	CC(=O)CN(C)C(=O)[CH]C1CC1 + [H]	382
C-H	CC(=O)CN(C)C(=O)C[C]1CC1 + [H]	441
C-H	CC(=O)CN(C)C(=O)CC1[CH]C1 + [H]	455

**NCC(N)C(=O)NCC1CC1**

bond	radicals formed	enthalpy of homolysis (kJ/mol)
C-N	[NH2] + [CH2]C(N)C(=O)NCC1CC1	373
C-C	[CH2]N + N[CH]C(=O)NCC1CC1	292
C-N	NC[CH]C(=O)NCC1CC1 + [NH2]	360
C-C	N[CH]CN + O=[C]NCC1CC1	350
C-N	NCC(N)[C]=O + [NH]CC1CC1	417
C-N	[NH]C(=O)C(N)CN + [CH2]C1CC1	407
C-C	[CH2]NC(=O)C(N)CN + [CH]1CC1	384
N-H	[NH]CC(N)C(=O)NCC1CC1 + [H]	426
C-H	N[CH]C(N)C(=O)NCC1CC1 + [H]	391
C-H	NC[C](N)C(=O)NCC1CC1 + [H]	353
N-H	[NH]C(CN)C(=O)NCC1CC1 + [H]	425
N-H	NCC(N)C(=O)[N]CC1CC1 + [H]	464
C-H	NCC(N)C(=O)N[CH]C1CC1 + [H]	383
C-H	NCC(N)C(=O)NC[C]1CC1 + [H]	447
C-H	NCC(N)C(=O)NCC1[CH]C1 + [H]	455

**CC#CC(C)(C)C**

bond	radicals formed	enthalpy of homolysis (kJ/mol)
C-C	[CH3] + [C]#CC(C)(C)C	523
C-C	[C]#CC + C[C](C)C	507
C-C	CC#C[C](C)C + [CH3]	321
C-H	[CH2]C#CC(C)(C)C + [H]	380
C-H	[CH2]C(C)(C)C#CC + [H]	431

**CC(CCC(=O)O)C(N)=O**

bond	radicals formed	enthalpy of homolysis (kJ/mol)
C-C	[CH3] + NC(=O)[CH]CCC(=O)O	355
C-C	C[CH]C(N)=O + [CH2]CC(=O)O	355
C-C	[CH2]C(C)C(N)=O + [CH2]C(=O)O	372
C-C	[CH2]CC(C)C(N)=O + O=[C]O	399
C-O	CC(CC[C]=O)C(N)=O + [OH]	462
C-C	C[CH]CCC(=O)O + N[C]=O	368
C-N	CC([C]=O)CCC(=O)O + [NH2]	419
C-H	[CH2]C(CCC(=O)O)C(N)=O + [H]	428
C-H	C[C](CCC(=O)O)C(N)=O + [H]	394
C-H	CC([CH]CC(=O)O)C(N)=O + [H]	415
C-H	CC(C[CH]C(=O)O)C(N)=O + [H]	398
O-H	CC(CCC([O])=O)C(N)=O + [H]	461
N-H	CC(CCC(=O)O)C([NH])=O + [H]	478